Computed conformers (gas phase, atoms numbered as in the SMILES, hydrogens last, from a machine-learned potential, ±0.4 kJ/mol)

**CC(=O)CC[N+](C)(C)[O-]**

conformer: shape | relative energy (kJ/mol)
- 1: C1-C2-C4-C5 -135°; C2-C4-C5-N6 78°; C4-C5-N6-C7 83° | 0.0
- 2: C1-C2-C4-C5 176°; C2-C4-C5-N6 -95°; C4-C5-N6-C7 -174° | 0.7
- 3: C1-C2-C4-C5 -179°; C2-C4-C5-N6 163°; C4-C5-N6-C7 -171° | 4.9
- 4: C1-C2-C4-C5 -172°; C2-C4-C5-N6 165°; C4-C5-N6-C7 -172° | 4.9
- 5: C1-C2-C4-C5 -65°; C2-C4-C5-N6 -50°; C4-C5-N6-C7 -176° | 6.8

**CCC[N+](C)(C)[O-]**

- 1: C1-C2-C3-N4 168°; C2-C3-N4-C5 -176° | 0.0
- 2: C1-C2-C3-N4 -180°; C2-C3-N4-C5 61° | 4.1
- 3: C1-C2-C3-N4 -99°; C2-C3-N4-C5 -179° | 7.2
- 4: C1-C2-C3-N4 -97°; C2-C3-N4-C5 56° | 13.0

**CC[N+](C)(C)[O-]**

conformer: shape; relative energy (kJ/mol)
- 1: C1-C2-N3-C4 -65°; 0.0
- 2: C1-C2-N3-C4 61°; 4.4